Bond dissociation enthalpies (computed, isolated molecules, 298.15 K, ±0.5 kcal/mol):

C1CC2CNCSC2N1:

bond	radicals formed	bond dissociation enthalpy (kcal/mol)
C-H	[CH]1CC2CNCSC2N1 + [H]	90.4
C-H	[CH]1CNC2SCNCC12 + [H]	97.6
C-H	C1C[C]2CNCSC2N1 + [H]	95.9
C-H	[CH]1NCSC2NCCC12 + [H]	95.2
N-H	C1CC2C[N]CSC2N1 + [H]	95.5
C-H	[CH]1NCC2CCNC2S1 + [H]	91.8
C-H	C1CC2CNCS[C]2N1 + [H]	87.4
N-H	C1CC2CNCSC2[N]1 + [H]	93.6

C=CCS(=O)(=O)NCC(F)(F)F:

bond	radicals formed	bond dissociation enthalpy (kcal/mol)
C-C	[CH]=C + [CH2]S(=O)(=O)NCC(F)(F)F	103.7
C-S	[CH2]C=C + O=[S](=O)NCC(F)(F)F	61.6
N-S	C=CC[S](=O)=O + [NH]CC(F)(F)F	75.5
C-N	C=CCS([NH])(=O)=O + [CH2]C(F)(F)F	90.1
C-C	[CH2]NS(=O)(=O)CC=C + F[C](F)F	94.0
C-F	C=CCS(=O)(=O)NC[C](F)F + [F]	128.2
C-H	[CH]=CCS(=O)(=O)NCC(F)(F)F + [H]	112.0
C-H	C=[C]CS(=O)(=O)NCC(F)(F)F + [H]	110.4
C-H	C=C[CH]S(=O)(=O)NCC(F)(F)F + [H]	88.2
N-H	C=CCS(=O)(=O)[N]CC(F)(F)F + [H]	103.1
C-H	C=CCS(=O)(=O)N[CH]C(F)(F)F + [H]	96.0

COC(=O)c1cccc(OCBr)c1:

bond	radicals formed	bond dissociation enthalpy (kcal/mol)
C-O	[CH3] + [O]C(=O)c1cccc(OCBr)c1	88.0
C-O	C[O] + O=[C]c1cccc(OCBr)c1	100.8
C-C	CO[C]=O + BrCOc1c[c]ccc1	107.8
C-O	COC(=O)c1c[c]ccc1 + [O]CBr	100.3
C-O	COC(=O)c1cccc([O])c1 + [CH2]Br	67.3
C-Br	[CH2]Oc1cccc(C(=O)OC)c1 + [Br]	68.4
C-H	[CH2]OC(=O)c1cccc(OCBr)c1 + [H]	99.3
C-H	COC(=O)c1[c]ccc(OCBr)c1 + [H]	114.7
C-H	COC(=O)c1c[c]cc(OCBr)c1 + [H]	113.2
C-H	COC(=O)c1cc[c]c(OCBr)c1 + [H]	113.2
C-H	COC(=O)c1cccc(O[CH]Br)c1 + [H]	97.4
C-H	COC(=O)c1[c]c(OCBr)ccc1 + [H]	113.8